Calculated geometry (gas phase, Å, at the energy minimum)

**O=C(O)[C@@H]1S[C@@H](/C=C/[C@H]2CCC[C@@H]2[N+](=O)[O-])Cc2snnc21, C13H15N3O4S2**

37
C13H15N3O4S2
C -0.783 -0.564 -0.006
H -3.363 -0.299 -0.314
C 3.054 2.448 1.832
N 3.745 3.389 2.542
C 1.259 0.910 0.122
H -1.176 -1.880 -1.628
S 2.795 0.029 0.575
H -0.983 -3.490 0.185
H -4.570 -2.463 -1.788
H -0.201 2.192 1.032
C 1.693 2.514 1.970
H -3.528 -4.307 -0.039
H 0.709 -0.495 -1.465
C 4.273 2.114 -0.313
H 0.350 0.878 2.073
O 3.627 2.895 -0.961
C 0.363 -0.106 -0.513
H -2.166 -2.610 1.155
C 0.675 1.616 1.337
H -2.689 -3.939 -1.545
C 3.812 1.482 0.983
C -3.065 -1.102 -0.981
H 1.542 1.653 -0.627
H -1.151 -0.193 0.946
O -3.169 0.736 -2.406
H -4.665 -2.189 -0.051
C -3.043 -3.515 -0.605
H 4.676 1.101 1.525
N -3.085 -0.481 -2.343
O -2.980 -1.230 -3.303
O 5.480 1.660 -0.680
H 5.682 2.068 -1.532
S 1.368 3.797 3.025
C -3.980 -2.335 -0.885
C -1.630 -1.591 -0.677
C -1.875 -2.869 0.133
N 2.999 4.178 3.227

Rotational constants (GHz): 0.435, 0.107, 0.100

**N#C[C@@H]1SSC[C@@H]1F, C4H4FNS2**

12
C4H4FNS2
C -0.598 0.720 0.342
S -1.966 -0.326 -0.262
N -0.987 1.460 2.817
C -0.805 1.124 1.726
H -0.564 1.607 -0.293
C 0.698 -0.080 0.144
H 1.436 -0.689 -1.828
C 0.626 -0.920 -1.139
F 0.866 -0.936 1.211
H 0.678 -1.965 -0.847
S -0.934 -0.594 -2.012
H 1.551 0.600 0.141

Rotational constants (GHz): 2.491, 1.225, 0.923

**CCC(=O)C(=O)C#N, C5H5NO2**

13
C5H5NO2
H 2.116 1.240 -0.241
C 1.216 1.681 0.182
H 1.156 2.718 -0.139
C -1.198 -1.363 -0.260
C 0.013 -0.517 0.151
H -0.937 1.357 0.139
H 1.316 1.658 1.265
H -0.149 0.947 -1.348
N -1.136 -3.891 0.462
C -0.019 0.922 -0.264
C -1.140 -2.776 0.154
O -2.135 -0.923 -0.872
O 0.897 -1.054 0.772

Rotational constants (GHz): 4.536, 1.291, 1.017